# Computed electron affinities of radicals (isolated molecules, 298.15 K, ±0.5 kcal/mol)

radical,anion,electron affinity (kcal/mol)
Cc1ccc(C[NH])o1,Cc1ccc(C[NH-])o1,20.5
CC[C](O)C(=O)OCC(C)=O,CC[C-](O)C(=O)OCC(C)=O,37.2
CC([NH])C1(B(O)O)CSC([N+](=O)[O-])C1,CC([NH-])C1(B(O)O)CSC([N+](=O)[O-])C1,38.8
CC(C)COC(=O)[CH]N=[N+]=[N-],CC(C)COC(=O)[CH-]N=[N+]=[N-],40.3
CC(C)[C](CO)C(=O)NCC(F)(F)F,CC(C)[C-](CO)C(=O)NCC(F)(F)F,45.9
CCC(O)C(=O)O[CH]C(C)=O,CCC(O)C(=O)O[CH-]C(C)=O,49.9
[CH2]C(=O)COC(=O)C(O)CC,[CH2-]C(=O)COC(=O)C(O)CC,54.7
CCC([O])C(=O)OCC(C)=O,CCC([O-])C(=O)OCC(C)=O,60.3
CP(C)C(=O)[CH]C(=O)C(C)(C)C,CP(C)C(=O)[CH-]C(=O)C(C)(C)C,69.6
CC(N)C1(B([O])O)CSC([N+](=O)[O-])C1,CC(N)C1(B([O-])O)CSC([N+](=O)[O-])C1,81.1
CC(C)C(CO)C(=O)[N]CC(F)(F)F,CC(C)C(CO)C(=O)[N-]CC(F)(F)F,86.2